Electron affinities of radicals, computed (isolated molecules, 298.15 K, ±2 kJ/mol)

radical: anion, electron affinity (kJ/mol)
CCc1cc([O])cc(C(=O)OC)c1: CCc1cc([O-])cc(C(=O)OC)c1, 244.5